# Vibrations (computed, gas phase, harmonic)

## CP(C)c1ccc(C=O)cn1, C8H10NOP

Harmonic vibrations (cm^-1): 27, 68, 125, 140, 190, 195, 215, 217, 259, 324, 330, 371, 410, 500, 526, 643, 691, 715, 727, 760, 832, 852, 859, 894, 919, 953, 976, 1007, 1029, 1042, 1131, 1143, 1233, 1268, 1302, 1308, 1324, 1380, 1432, 1462, 1472, 1474, 1485, 1500, 1599, 1633, 1756, 2942, 3033, 3036, 3126, 3128, 3131, 3135, 3151, 3193, 3207
Zero-point energy: 429.3 kJ/mol
Entropy at 298.15 K (vibrations below 60 cm^-1 counted as 60): 441.3 J/(mol K)
Rotational constants (GHz): 2.815, 0.463, 0.443

## CP(C)c1ccc(CCO)c(C(=O)c2nnns2)n1, C11H13N4O2PS

Harmonic vibrations (cm^-1): 27, 37, 48, 50, 68, 83, 102, 118, 158, 168, 186, 196, 217, 228, 239, 241, 262, 273, 322, 351, 377, 384, 424, 438, 465, 536, 554, 593, 631, 650, 666, 688, 714, 734, 744, 756, 815, 826, 832, 851, 882, 890, 916, 924, 959, 969, 980, 1001, 1045, 1059, 1076, 1131, 1171, 1186, 1192, 1223, 1241, 1250, 1284, 1315, 1319, 1332, 1361, 1390, 1397, 1408, 1439, 1467, 1468, 1477, 1483, 1485, 1490, 1517, 1587, 1626, 1745, 3030, 3035, 3057, 3062, 3120, 3122, 3124, 3128, 3129, 3141, 3185, 3209, 3849
Zero-point energy: 621.6 kJ/mol
Entropy at 298.15 K (vibrations below 60 cm^-1 counted as 60): 600.1 J/(mol K)
Rotational constants (GHz): 0.330, 0.294, 0.166

## CP(C)c1ccc(CCO)cc1, C10H15OP

Harmonic vibrations (cm^-1): 26, 46, 60, 102, 146, 171, 193, 206, 226, 249, 309, 330, 357, 358, 405, 411, 464, 556, 628, 645, 693, 723, 744, 796, 821, 835, 862, 884, 891, 916, 954, 968, 976, 992, 1039, 1051, 1093, 1122, 1129, 1197, 1205, 1226, 1234, 1307, 1316, 1328, 1345, 1364, 1388, 1424, 1430, 1465, 1468, 1477, 1479, 1484, 1515, 1536, 1604, 1649, 3012, 3029, 3031, 3045, 3099, 3108, 3116, 3116, 3130, 3131, 3165, 3166, 3182, 3184, 3815
Zero-point energy: 599.0 kJ/mol
Entropy at 298.15 K (vibrations below 60 cm^-1 counted as 60): 480.9 J/(mol K)
Rotational constants (GHz): 1.955, 0.370, 0.355

## CP(C)c1ccc(CN)c2c1C[C@@](S)(N(N)B(O)O)C[C@H](Cl)C2, C14H24BClN3O2PS

Harmonic vibrations (cm^-1): 22, 40, 60, 62, 66, 74, 83, 89, 100, 147, 150, 156, 167, 171, 189, 197, 211, 217, 230, 244, 254, 275, 298, 307, 321, 335, 346, 357, 368, 393, 408, 417, 434, 443, 481, 491, 496, 514, 534, 541, 571, 619, 635, 640, 658, 666, 691, 713, 723, 739, 761, 792, 824, 834, 837, 862, 880, 888, 896, 917, 918, 932, 962, 967, 972, 976, 986, 1007, 1016, 1034, 1055, 1080, 1118, 1140, 1156, 1170, 1190, 1202, 1218, 1224, 1240, 1243, 1264, 1273, 1276, 1305, 1313, 1326, 1331, 1336, 1339, 1356, 1368, 1398, 1402, 1426, 1437, 1459, 1466, 1466, 1476, 1481, 1483, 1510, 1516, 1526, 1538, 1612, 1630, 1655, 1687, 2702, 3003, 3027, 3030, 3049, 3058, 3064, 3077, 3096, 3112, 3114, 3116, 3126, 3132, 3146, 3149, 3163, 3182, 3483, 3494, 3558, 3583, 3876, 3932
Zero-point energy: 1008.3 kJ/mol
Entropy at 298.15 K (vibrations below 60 cm^-1 counted as 60): 706.1 J/(mol K)
Rotational constants (GHz): 0.240, 0.185, 0.121